Isomers of C6H12O6S (computed, gas phase, 298.15 K, ±0.2 kcal/mol)

isomer: ΔH relative to the lowest isomer listed (kcal/mol)
CC(=O)OC[C@H](O)[C@H](O)S(C)(=O)=O: 0.0
CC(=O)OC[C@H](O)[C@@H](O)S(C)(=O)=O: 0.0